Bonds broken and formed (calculated, gas phase, 298.15 K, bond dissociation enthalpies in kcal/mol, from a machine-learned potential, ±0.5 kcal/mol)

CSc1nc(S)co1 + S (hydrogen sulfide) -> Sc1coc(S)n1 + CS (methanethiol); broken C-S in CSc1nc(S)co1 94.1, S-H in S (hydrogen sulfide) 90.9; formed C-S in Sc1coc(S)n1 93.7, S-H in CS (methanethiol) 86.1; ΔH 185.0 - 179.8 = 5.2 kcal/mol